**Conformers, calculated (isolated molecules, atoms numbered as in the SMILES, hydrogens last, ±0.004 eV)**

O=C(C[SiH3])OC(=O)Cc1ccc([N+](=O)[O-])cc1

conformer: shape | energy above the lowest (eV)
1: O1-C2-C3-Si4 91°; O1-C2-O5-C6 -10°; C2-O5-C6-O7 142°; O5-C6-C8-C9 -46°; C6-C8-C9-C10 -62° | 0.000
2: O1-C2-C3-Si4 -103°; O1-C2-O5-C6 11°; C2-O5-C6-O7 -146°; O5-C6-C8-C9 44°; C6-C8-C9-C10 -128° | 0.012
3: O1-C2-C3-Si4 -101°; O1-C2-O5-C6 -14°; C2-O5-C6-O7 136°; O5-C6-C8-C9 -38°; C6-C8-C9-C10 113° | 0.065
4: O1-C2-C3-Si4 19°; O1-C2-O5-C6 -15°; C2-O5-C6-O7 138°; O5-C6-C8-C9 -40°; C6-C8-C9-C10 116° | 0.099

C=Cc1cc(S(C)(=O)=O)on1

1: C1-C2-C3-C4 -2°; C4-C5-S6-C7 -119° | 0.000
2: C1-C2-C3-C4 -170°; C4-C5-S6-C7 119° | 0.067
3: C1-C2-C3-C4 0°; C4-C5-S6-C7 179° | 0.084
4: C1-C2-C3-C4 -180°; C4-C5-S6-C7 178° | 0.149

C=CO[C@H](C=C)c1ccc(N)cc1

1: C1-C2-O3-C4 -3°; C2-O3-C4-C5 -162°; O3-C4-C5-C6 -130°; O3-C4-C7-C8 -146°; C9-C10-N11-H23 156° | 0.000
2: C1-C2-O3-C4 -3°; C2-O3-C4-C5 -165°; O3-C4-C5-C6 0°; O3-C4-C7-C8 -141°; C9-C10-N11-H23 26° | 0.011
3: C1-C2-O3-C4 -177°; C2-O3-C4-C5 -168°; O3-C4-C5-C6 -133°; O3-C4-C7-C8 -139°; C9-C10-N11-H23 26° | 0.049
4: C1-C2-O3-C4 -177°; C2-O3-C4-C5 -171°; O3-C4-C5-C6 0°; O3-C4-C7-C8 -126°; C9-C10-N11-H23 26° | 0.055
5: C1-C2-O3-C4 1°; C2-O3-C4-C5 -77°; O3-C4-C5-C6 132°; O3-C4-C7-C8 47°; C9-C10-N11-H23 27° | 0.056

C[Si](C)(C)n1c(CN[C@H]2CCO[C@@H](CN)C2)cc2cc(F)ccc21

1: C1-Si2-N5-C6 -140°; N5-C6-C7-N8 -64°; C6-C7-N8-C9 -162°; C7-N8-C9-C10 168°; O12-C13-C14-N15 62°; N8 on C9 equatorial; C14 on C13 equatorial | 0.000
2: C1-Si2-N5-C6 -175°; N5-C6-C7-N8 -77°; C6-C7-N8-C9 -57°; C7-N8-C9-C10 171°; O12-C13-C14-N15 -59°; N8 on C9 equatorial; C14 on C13 equatorial | 0.067
3: C1-Si2-N5-C6 -76°; N5-C6-C7-N8 -76°; C6-C7-N8-C9 -180°; C7-N8-C9-C10 61°; O12-C13-C14-N15 -63°; N8 on C9 equatorial; C14 on C13 equatorial | 0.096
4: C1-Si2-N5-C6 176°; N5-C6-C7-N8 71°; C6-C7-N8-C9 64°; C7-N8-C9-C10 61°; O12-C13-C14-N15 -59°; N8 on C9 equatorial; C14 on C13 equatorial | 0.104
5: C1-Si2-N5-C6 -5°; N5-C6-C7-N8 -71°; C6-C7-N8-C9 -162°; C7-N8-C9-C10 168°; O12-C13-C14-N15 -72°; N8 on C9 equatorial; C14 on C13 equatorial | 0.127

O=C(O)[C@]1(Cl)C[C@H](Cl)COC[C@@H]1/C=N\O

1: O1-C2-O3-H16 0°; O1-C2-C4-Cl5 116°; C11-C12-C13-N14 83°; C13-N14-O15-H26 179° | 0.000
2: O1-C2-O3-H16 4°; O1-C2-C4-Cl5 137°; C11-C12-C13-N14 137°; C13-N14-O15-H26 -179° | 0.057
3: O1-C2-O3-H16 1°; O1-C2-C4-Cl5 -117°; C11-C12-C13-N14 81°; C13-N14-O15-H26 177° | 0.069
4: O1-C2-O3-H16 180°; O1-C2-C4-Cl5 177°; C11-C12-C13-N14 114°; C13-N14-O15-H26 180° | 0.099
5: O1-C2-O3-H16 -4°; O1-C2-C4-Cl5 -29°; C11-C12-C13-N14 137°; C13-N14-O15-H26 -177° | 0.100

O=C(O)[C@]1(Cl)C[C@@H](Cl)COC[C@H]1/C=N/O

1: O1-C2-O3-H16 -3°; O1-C2-C4-Cl5 105°; C11-C12-C13-N14 -121°; C13-N14-O15-H26 179° | 0.000
2: O1-C2-O3-H16 1°; O1-C2-C4-Cl5 -127°; C11-C12-C13-N14 2°; C13-N14-O15-H26 180° | 0.016
3: O1-C2-O3-H16 4°; O1-C2-C4-Cl5 -97°; C11-C12-C13-N14 -119°; C13-N14-O15-H26 179° | 0.019
4: O1-C2-O3-H16 2°; O1-C2-C4-Cl5 157°; C11-C12-C13-N14 -121°; C13-N14-O15-H26 -179° | 0.031
5: O1-C2-O3-H16 -2°; O1-C2-C4-Cl5 -6°; C11-C12-C13-N14 -112°; C13-N14-O15-H26 179° | 0.032